# Computed bond lengths and angles of NS(=O)(=O)c1ccnc(O[C@H]2OC[C@@H]2COc2nnns2)c1F (isolated molecules, atoms numbered as in the SMILES, hydrogens last)

bond: length (Å)
N1-S2: 1.629
S2=O3: 1.425
S2=O4: 1.423
S2-C5: 1.770
C5:C6: 1.397
C6:C7: 1.379
C7:N8: 1.345
N8:C9: 1.318
C9-O10: 1.341
O10-C11: 1.426
C11-O12: 1.405
O12-C13: 1.450
C13-C14: 1.538
C14-C15: 1.509
C15-O16: 1.444
O16-C17: 1.317
C17:N18: 1.307
N18:N19: 1.356
N19:N20: 1.273
N20:S21: 1.697
C9:C22: 1.403
C22-F23: 1.329
C22:C5: 1.374
C14-C11: 1.530
S21:C17: 1.708
N1-H24: 1.008
N1-H25: 1.009
C6-H26: 1.079
C7-H27: 1.081
C11-H28: 1.088
C13-H29: 1.088
C13-H30: 1.089
C14-H31: 1.085
C15-H32: 1.088
C15-H33: 1.089

angle: value (degrees)
N1-S2-O3: 107.6
N1-S2-O4: 108.7
N1-S2-C5: 103.0
O3-S2-O4: 122.4
O3-S2-C5: 106.5
O4-S2-C5: 107.0
S2-C5-C6: 120.1
S2-C5-C22: 121.1
C6-C5-C22: 118.7
C5-C6-C7: 117.9
C6-C7-N8: 123.7
C7-N8-C9: 118.1
N8-C9-O10: 121.2
N8-C9-C22: 122.4